**Reaction enthalpies from bond strengths (computed, isolated molecules, 298.15 K, bond dissociation enthalpies in kJ/mol, machine-learned potential, ±1.9 kJ/mol)**

CCC(=O)OCC(N)=O + N → NCCC(=O)OCC(N)=O + [H][H]; broken C-H in CCC(=O)OCC(N)=O 426.7, N-H in N 448.6; formed C-N in NCCC(=O)OCC(N)=O 374.4, H-H in [H][H] 435.4; ΔH 875.3 - 809.8 = 65.5 kJ/mol

CCC(=O)OCCO + [H][H] → O + CCOC(=O)CC; broken O-C in CCC(=O)OCCO 401.0, H-H in [H][H] 435.4; formed O-H in O 496.4, C-H in CCOC(=O)CC 430.5; ΔH 836.4 - 926.9 = -90.5 kJ/mol

CCC(=O)OCCl + N → CN + CC(=O)OCCl; broken C-C in CCC(=O)OCCl 359.2, N-H in N 448.6; formed C-N in CN 352.4, C-H in CC(=O)OCCl 405.6; ΔH 807.8 - 758.0 = 49.8 kJ/mol

CCC(=O)OCF + BrBr → CC(Br)C(=O)OCF + Br; broken C-H in CCC(=O)OCF 391.0, Br-Br in BrBr 192.5; formed C-Br in CC(Br)C(=O)OCF 253.8, H-Br in Br 364.7; ΔH 583.5 - 618.5 = -35.0 kJ/mol

CCC(=O)OCN + [H][H] → CC + NCOC=O; broken C-C in CCC(=O)OCN 384.9, H-H in [H][H] 435.4; formed C-H in CC 422.8, C-H in NCOC=O 409.2; ΔH 820.3 - 832.0 = -11.7 kJ/mol